**Conformers of O=[N+]([O-])[C@H]1C[C@H](CCO)[C@@]2(/C=C/c3ccccc3)CCC[C@H]2N1 (calculated, gas phase, atoms numbered as in the SMILES, hydrogens last, machine-learned potential, ±0.4 kJ/mol)**

conformer: shape | relative energy (kJ/mol)
- 1: O1-N2-C4-C5 23°; C5-C6-C7-C8 89°; C6-C7-C8-O9 -58°; C7-C8-O9-H32 74°; C6-C10-C11-C12 -107°; N2 on C4 axial; C7 on C6 equatorial; C11 on C10 axial; C19 on C10 equatorial; C21 on C22 axial; hydrogen bond O9-H···O1 2.29 Å | 0.0
- 2: O1-N2-C4-C5 21°; C5-C6-C7-C8 83°; C6-C7-C8-O9 66°; C7-C8-O9-H32 70°; C6-C10-C11-C12 100°; N2 on C4 axial; C7 on C6 equatorial; C11 on C10 axial; C19 on C10 equatorial; C21 on C22 axial | 6.0
- 3: O1-N2-C4-C5 -167°; C5-C6-C7-C8 -37°; C6-C7-C8-O9 77°; C7-C8-O9-H32 65°; C6-C10-C11-C12 106°; N2 on C4 axial; C7 on C6 equatorial; C11 on C10 axial; C19 on C10 equatorial; C21 on C22 axial | 15.4
- 4: O1-N2-C4-C5 37°; C5-C6-C7-C8 51°; C6-C7-C8-O9 54°; C7-C8-O9-H32 179°; C6-C10-C11-C12 -119°; N2 on C4 equatorial; C7 on C6 axial; C11 on C10 equatorial; C19 on C10 axial; C21 on C22 equatorial | 18.2
- 5: O1-N2-C4-C5 -154°; C5-C6-C7-C8 54°; C6-C7-C8-O9 166°; C7-C8-O9-H32 65°; C6-C10-C11-C12 99°; N2 on C4 equatorial; C7 on C6 axial; C11 on C10 equatorial; C19 on C10 axial; C21 on C22 equatorial | 23.9